Enthalpies of isomers, computed (isolated molecules, 298.15 K, ±0.9 kJ/mol)

**C4H6N2O3**

isomer: ΔH relative to the lowest isomer listed (kJ/mol)
NC(=O)/C=C/C[N+](=O)[O-]: 1.7
NC(=O)/C=C\C[N+](=O)[O-]: 0.0

**C8H12FNO**

C=C[C@H](N/C=C\CF)C(C)=O: 11.8
C=C[C@H](N/C=C/CF)C(C)=O: 0.0

**C10H14O2**

CC[C@H](O)[C@H](O)c1ccccc1: 4.1
CC[C@H](O)[C@@H](O)c1ccccc1: 0.0